Computed positions (pm) and forces (nN, ±0.014), a distorted molecule. Atoms in the order of the SMILES, hydrogens last

**COCC[C@](O)(Cc1ccccc1)OC**

Energy above the relaxed shape: 61 zJ

33
positions, forces
C 182.2 -189.3 333.2 -0.036 -0.065 0.008
O 127.6 -143.5 211.5 0.017 0.021 -0.006
C 175.8 -14.0 177.6 -0.075 0.021 0.044
C 104.9 33.2 52.5 0.033 -0.013 0.029
C -45.9 48.7 70.1 -0.022 0.040 -0.006
O -108.4 -75.1 91.5 0.003 -0.011 0.004
C -112.6 110.9 -53.1 0.016 -0.009 -0.018
C -74.2 45.6 -183.0 -0.062 -0.216 -0.156
C 13.5 109.1 -270.8 -3.629 -9.255 -2.347
C 52.0 48.5 -389.9 -0.114 -0.204 -0.004
C 2.9 -77.2 -423.0 0.007 -0.004 -0.046
C -85.4 -141.3 -336.5 0.026 0.058 0.018
C -123.7 -80.3 -217.6 -0.002 -0.009 0.004
O -60.9 133.5 182.9 -0.027 -0.004 0.021
C -194.7 159.9 221.3 0.041 0.008 -0.026
H 155.2 -122.9 415.7 -0.006 0.023 0.014
H 291.2 -195.3 327.0 0.025 0.004 -0.011
H 141.9 -288.4 351.9 0.018 0.034 -0.007
H 283.7 -19.0 160.2 0.027 -0.005 -0.003
H 156.7 54.7 260.6 0.014 -0.025 -0.043
H 146.8 129.8 23.8 -0.004 0.002 0.003
H 123.1 -36.8 -28.9 0.004 -0.006 -0.017
H -48.9 -126.6 147.8 0.000 -0.004 -0.006
H -85.7 216.6 -55.5 -0.003 0.019 0.020
H -220.5 103.7 -38.9 0.021 0.008 0.003
H 47.3 195.4 -248.6 3.771 9.617 2.467
H 120.1 99.4 -456.8 0.009 0.019 0.004
H 32.5 -124.6 -515.5 -0.010 -0.004 0.022
H -124.5 -238.9 -361.7 -0.004 -0.002 -0.003
H -191.2 -130.6 -149.9 -0.024 -0.033 0.023
H -242.8 230.7 153.4 0.006 -0.013 0.017
H -189.8 204.1 320.4 -0.011 0.003 0.002
H -253.0 68.0 225.3 -0.007 0.003 -0.002